Enthalpies of homolysis, calculated (isolated molecules, 298.15 K, ±0.5 kcal/mol)

**SN1CCNCC1**

bond,radicals formed,enthalpy of homolysis (kcal/mol)
N-H,SN1CC[N]CC1 + hydrogen atom ([H]),93.4
C-H,SN1[CH]CNCC1 + hydrogen atom ([H]),92.7
C-H,SN1C[CH]NCC1 + hydrogen atom ([H]),90.6
S-H,[S]N1CCNCC1 + hydrogen atom ([H]),68.2
N-S,sulfanyl radical ([SH]) + C1CNCC[N]1,60.2

**CCOCC(F)(F)F**

bond,radicals formed,enthalpy of homolysis (kcal/mol)
C-F,CCOC[C](F)F + fluorine atom ([F]),127.2
C-H,[CH2]COCC(F)(F)F + hydrogen atom ([H]),103.0
C-H,C[CH]OCC(F)(F)F + hydrogen atom ([H]),96.0
C-H,CCO[CH]C(F)(F)F + hydrogen atom ([H]),95.8
C-C,[CH2]OCC + F[C](F)F,94.6
C-C,methyl radical ([CH3]) + [CH2]OCC(F)(F)F,88.7
C-O,ethyl radical ([CH2]C) + [O]CC(F)(F)F,86.9
C-O,CC[O] + [CH2]C(F)(F)F,85.5

**CC(=O)c1ccc([N+](=O)[O-])cc1**

bond,radicals formed,enthalpy of homolysis (kcal/mol)
C-H,CC(=O)c1c[c]c([N+](=O)[O-])cc1 + hydrogen atom ([H]),115.5
C-H,CC(=O)c1[c]cc([N+](=O)[O-])cc1 + hydrogen atom ([H]),112.6
C-C,acetyl radical (C[C]=O) + O=[N+]([O-])c1cc[c]cc1,97.2
C-H,[CH2]C(=O)c1ccc([N+](=O)[O-])cc1 + hydrogen atom ([H]),96.6
C-C,methyl radical ([CH3]) + O=[C]c1ccc([N+](=O)[O-])cc1,85.9
C-N,CC(=O)c1cc[c]cc1 + O=[N+][O-],72.5

**CSCOC=O**

bond,radicals formed,enthalpy of homolysis (kcal/mol)
C-H,CSCO[C]=O + hydrogen atom ([H]),98.2
C-O,CSC[O] + formyl radical ([CH]=O),96.3
C-H,[CH2]SCOC=O + hydrogen atom ([H]),95.3
C-H,CS[CH]OC=O + hydrogen atom ([H]),94.1
C-O,[CH2]SC + [O]C=O,82.6
C-S,methyl radical ([CH3]) + O=COC[S],73.2
C-S,C[S] + [CH2]OC=O,71.4

**O=S(=O)(Nc1ccc(C(F)(F)F)cn1)c1ccc(C(F)F)cc1**

bond,radicals formed,enthalpy of homolysis (kcal/mol)
C-F,O=S(=O)(Nc1ccc([C](F)F)cn1)c1ccc(C(F)F)cc1 + fluorine atom ([F]),119.2
C-H,O=S(=O)(Nc1[c]cc(C(F)(F)F)cn1)c1ccc(C(F)F)cc1 + hydrogen atom ([H]),114.8
C-H,O=S(=O)(Nc1ccc(C(F)(F)F)cn1)c1[c]cc(C(F)F)cc1 + hydrogen atom ([H]),114.4
C-H,O=S(=O)(Nc1ccc(C(F)(F)F)cn1)c1c[c]c(C(F)F)cc1 + hydrogen atom ([H]),114.0
C-H,O=S(=O)(Nc1c[c]c(C(F)(F)F)cn1)c1ccc(C(F)F)cc1 + hydrogen atom ([H]),114.0
C-C,O=S(=O)(Nc1cc[c]cn1)c1ccc(C(F)F)cc1 + F[C](F)F,110.8
C-H,O=S(=O)(Nc1ccc(C(F)(F)F)[c]n1)c1ccc(C(F)F)cc1 + hydrogen atom ([H]),109.3
C-F,O=S(=O)(Nc1ccc(C(F)(F)F)cn1)c1ccc([CH]F)cc1 + fluorine atom ([F]),106.4
C-C,O=S(=O)(Nc1ccc(C(F)(F)F)cn1)c1cc[c]cc1 + F[CH]F,105.3
C-N,[NH]S(=O)(=O)c1ccc(C(F)F)cc1 + FC(F)(F)c1cc[c]nc1,105.0
N-H,O=S(=O)([N]c1ccc(C(F)(F)F)cn1)c1ccc(C(F)F)cc1 + hydrogen atom ([H]),101.6
C-H,O=S(=O)(Nc1ccc(C(F)(F)F)cn1)c1ccc([C](F)F)cc1 + hydrogen atom ([H]),92.4
C-S,O=[S](=O)Nc1ccc(C(F)(F)F)cn1 + FC(F)c1cc[c]cc1,85.5
N-S,O=[S](=O)c1ccc(C(F)F)cc1 + [NH]c1ccc(C(F)(F)F)cn1,66.0

**CC(=O)c1cccc(C(=O)OC[N+](=O)[O-])c1**

bond,radicals formed,enthalpy of homolysis (kcal/mol)
C-H,CC(=O)c1cc[c]c(C(=O)OC[N+](=O)[O-])c1 + hydrogen atom ([H]),114.0
C-H,CC(=O)c1c[c]cc(C(=O)OC[N+](=O)[O-])c1 + hydrogen atom ([H]),113.3
C-H,CC(=O)c1[c]c(C(=O)OC[N+](=O)[O-])ccc1 + hydrogen atom ([H]),113.1
C-H,CC(=O)c1[c]ccc(C(=O)OC[N+](=O)[O-])c1 + hydrogen atom ([H]),112.5
C-C,CC(=O)c1c[c]ccc1 + O=[C]OC[N+](=O)[O-],111.0
C-H,CC(=O)c1cccc(C(=O)O[CH][N+](=O)[O-])c1 + hydrogen atom ([H]),100.0
C-O,CC(=O)c1cccc([C]=O)c1 + [O]C[N+](=O)[O-],99.3
C-C,acetyl radical (C[C]=O) + O=C(OC[N+](=O)[O-])c1c[c]ccc1,98.0
C-H,[CH2]C(=O)c1cccc(C(=O)OC[N+](=O)[O-])c1 + hydrogen atom ([H]),96.6
C-O,CC(=O)c1cccc(C([O])=O)c1 + [CH2][N+](=O)[O-],87.6
C-C,methyl radical ([CH3]) + O=[C]c1cccc(C(=O)OC[N+](=O)[O-])c1,85.9
C-N,[CH2]OC(=O)c1cccc(C(C)=O)c1 + O=[N+][O-],58.2

**N#CCOC(=O)NCS**

bond,radicals formed,enthalpy of homolysis (kcal/mol)
C-C,[C]#N + [CH2]OC(=O)NCS,114.3
N-H,N#CCOC(=O)[N]CS + hydrogen atom ([H]),108.8
C-N,N#CCO[C]=O + [NH]CS,103.8
C-O,N#CC[O] + O=[C]NCS,100.7
C-H,N#CCOC(=O)N[CH]S + hydrogen atom ([H]),92.9
C-N,N#CCOC([NH])=O + [CH2]S,91.9
C-H,N#C[CH]OC(=O)NCS + hydrogen atom ([H]),90.2
S-H,N#CCOC(=O)NC[S] + hydrogen atom ([H]),88.4
C-O,[CH2]C#N + [O]C(=O)NCS,77.7
C-S,[CH2]NC(=O)OCC#N + sulfanyl radical ([SH]),69.5